## Heats of reaction, calculated (isolated molecules, 298.15 K, machine-learned potential, ±3 kJ/mol)

| reaction | ΔH (kJ/mol) | Gibbs energy of reaction (kJ/mol) |
| --- | --- | --- |
| CC(C)C1NC1CN + ClCl → CC(C)C1NC1(Cl)CN + Cl | -132.9 | -129.7 |